Conformers (calculated, isolated molecules, atoms numbered as in the SMILES, hydrogens last, ±0.4 kJ/mol)

COCOc1c(Br)cc2nncnc2c1Oc1cnsn1:

{"conformer": "1", "shape": "C1-O2-C3-O4 66°; O2-C3-O4-C5 72°; C3-O4-C5-C6 177°; C14-C15-O16-C17 73°; C15-O16-C17-C18 -173°", "delta_e_kj_per_mol": 0.00}
{"conformer": "2", "shape": "C1-O2-C3-O4 -70°; O2-C3-O4-C5 146°; C3-O4-C5-C6 -143°; C14-C15-O16-C17 65°; C15-O16-C17-C18 -159°", "delta_e_kj_per_mol": 2.36}
{"conformer": "3", "shape": "C1-O2-C3-O4 67°; O2-C3-O4-C5 47°; C3-O4-C5-C6 -141°; C14-C15-O16-C17 -69°; C15-O16-C17-C18 167°", "delta_e_kj_per_mol": 3.82}
{"conformer": "4", "shape": "C1-O2-C3-O4 -64°; O2-C3-O4-C5 -99°; C3-O4-C5-C6 -113°; C14-C15-O16-C17 78°; C15-O16-C17-C18 -171°", "delta_e_kj_per_mol": 4.66}

COCOc1cc(Br)cc(Cl)n1:

{"conformer": "1", "shape": "C1-O2-C3-O4 67°; O2-C3-O4-C5 76°; C3-O4-C5-C6 -170°", "delta_e_kj_per_mol": 0.00}
{"conformer": "2", "shape": "C1-O2-C3-O4 -71°; O2-C3-O4-C5 -180°; C3-O4-C5-C6 180°", "delta_e_kj_per_mol": 1.41}
{"conformer": "3", "shape": "C1-O2-C3-O4 -75°; O2-C3-O4-C5 102°; C3-O4-C5-C6 -180°", "delta_e_kj_per_mol": 2.03}

COCOc1cc(N)c(C#CNc2nccnn2)cc1Cl:

{"conformer": "1", "shape": "C1-O2-C3-O4 -65°; O2-C3-O4-C5 -75°; C3-O4-C5-C6 14°; C6-C7-N8-H28 -166°; C11-N12-C13-N14 180°", "delta_e_kj_per_mol": 0.00}
{"conformer": "2", "shape": "C1-O2-C3-O4 65°; O2-C3-O4-C5 74°; C3-O4-C5-C6 -12°; C6-C7-N8-H28 -29°; C11-N12-C13-N14 -3°", "delta_e_kj_per_mol": 7.97}
{"conformer": "3", "shape": "C1-O2-C3-O4 -66°; O2-C3-O4-C5 173°; C3-O4-C5-C6 12°; C6-C7-N8-H28 -27°; C11-N12-C13-N14 -1°", "delta_e_kj_per_mol": 12.57}

COCOc1ccc(C)c(N(C)O)c1S(C)(=O)=O:

{"conformer": "1", "shape": "C1-O2-C3-O4 65°; O2-C3-O4-C5 63°; C3-O4-C5-C6 15°; C8-C10-N11-C12 52°; C10-N11-O13-H32 -90°; hydrogen bond O13-H···O18 1.97 Å", "delta_e_kj_per_mol": 0.00}
{"conformer": "2", "shape": "C1-O2-C3-O4 64°; O2-C3-O4-C5 57°; C3-O4-C5-C6 28°; C8-C10-N11-C12 89°; C10-N11-O13-H32 -80°; hydrogen bond O13-H···O18 1.76 Å", "delta_e_kj_per_mol": 0.00}
{"conformer": "3", "shape": "C1-O2-C3-O4 64°; O2-C3-O4-C5 75°; C3-O4-C5-C6 -13°; C8-C10-N11-C12 56°; C10-N11-O13-H32 -96°; hydrogen bond O13-H···O17 2.11 Å", "delta_e_kj_per_mol": 1.42}
{"conformer": "4", "shape": "C1-O2-C3-O4 -72°; O2-C3-O4-C5 -172°; C3-O4-C5-C6 79°; C8-C10-N11-C12 50°; C10-N11-O13-H32 -91°; hydrogen bond O13-H···O18 1.98 Å", "delta_e_kj_per_mol": 6.24}
{"conformer": "5", "shape": "C1-O2-C3-O4 72°; O2-C3-O4-C5 -173°; C3-O4-C5-C6 -7°; C8-C10-N11-C12 57°; C10-N11-O13-H32 -96°; hydrogen bond O13-H···O17 2.09 Å", "delta_e_kj_per_mol": 10.05}

COCOc1cnc(CCO)nn1:

{"conformer": "1", "shape": "C1-O2-C3-O4 71°; O2-C3-O4-C5 179°; C3-O4-C5-C6 180°; N7-C8-C9-C10 168°; C8-C9-C10-O11 66°; hydrogen bond O11-H···N12 2.13 Å", "delta_e_kj_per_mol": 0.00}
{"conformer": "2", "shape": "C1-O2-C3-O4 -72°; O2-C3-O4-C5 179°; C3-O4-C5-C6 179°; N7-C8-C9-C10 167°; C8-C9-C10-O11 66°; hydrogen bond O11-H···N12 2.12 Å", "delta_e_kj_per_mol": 0.15}
{"conformer": "3", "shape": "C1-O2-C3-O4 -71°; O2-C3-O4-C5 179°; C3-O4-C5-C6 -180°; N7-C8-C9-C10 39°; C8-C9-C10-O11 -73°; hydrogen bond O11-H···N7 2.10 Å", "delta_e_kj_per_mol": 4.06}
{"conformer": "4", "shape": "C1-O2-C3-O4 -71°; O2-C3-O4-C5 180°; C3-O4-C5-C6 -178°; N7-C8-C9-C10 48°; C8-C9-C10-O11 -72°; hydrogen bond O11-H···N7 2.09 Å", "delta_e_kj_per_mol": 4.10}
{"conformer": "5", "shape": "C1-O2-C3-O4 -78°; O2-C3-O4-C5 100°; C3-O4-C5-C6 180°; N7-C8-C9-C10 45°; C8-C9-C10-O11 -73°; hydrogen bond O11-H···N7 2.10 Å", "delta_e_kj_per_mol": 6.11}

COCOc1cnc2sc([Si](C)(C)COC(F)(F)F)cc2c1:

{"conformer": "1", "shape": "C1-O2-C3-O4 -65°; O2-C3-O4-C5 -71°; C3-O4-C5-C6 -170°; S9-C10-Si11-C12 40°; C10-Si11-C14-O15 179°", "delta_e_kj_per_mol": 0.00}
{"conformer": "2", "shape": "C1-O2-C3-O4 66°; O2-C3-O4-C5 73°; C3-O4-C5-C6 167°; S9-C10-Si11-C12 -59°; C10-Si11-C14-O15 -180°", "delta_e_kj_per_mol": 0.05}
{"conformer": "3", "shape": "C1-O2-C3-O4 65°; O2-C3-O4-C5 71°; C3-O4-C5-C6 171°; S9-C10-Si11-C12 -176°; C10-Si11-C14-O15 180°", "delta_e_kj_per_mol": 0.13}
{"conformer": "4", "shape": "C1-O2-C3-O4 65°; O2-C3-O4-C5 73°; C3-O4-C5-C6 168°; S9-C10-Si11-C12 74°; C10-Si11-C14-O15 -68°", "delta_e_kj_per_mol": 1.62}
{"conformer": "5", "shape": "C1-O2-C3-O4 65°; O2-C3-O4-C5 73°; C3-O4-C5-C6 -11°; S9-C10-Si11-C12 61°; C10-Si11-C14-O15 67°", "delta_e_kj_per_mol": 5.81}